Geometry, computed (isolated molecules, Å, at the energy minimum)

BrCONc1nnc[nH]1, C3H5BrN4O:

Rotational constants (GHz): 2.677, 0.606, 0.509

14
BrCONc1nnc[nH]1
Br -2.6012 1.1376 0.0775
C -2.2302 -0.6649 0.8064
O -0.8956 -0.8853 1.0473
N -0.2239 -1.1664 -0.2020
C 0.8937 -0.3322 -0.3068
N 2.1284 -0.7428 -0.3865
N 2.9076 0.3824 -0.5957
C 2.1014 1.4090 -0.6087
N 0.8085 1.0126 -0.4436
H -2.6443 -1.3441 0.0703
H -2.7392 -0.6911 1.7614
H 0.1320 -2.1112 -0.0907
H 2.3985 2.4358 -0.7223
H -0.0356 1.5604 -0.4067

BrCOc1nnnn1C#Cc1cccc2c1CCCC2, C14H13BrN4O:

Rotational constants (GHz): 0.424, 0.133, 0.104

33
BrCOc1nnnn1C#Cc1cccc2c1CCCC2
Br 4.0992 -2.0452 3.1065
C 2.6872 -1.0346 3.9612
O 1.4948 -1.0915 3.2116
C 0.7806 -2.1952 3.3919
N 0.9220 -3.1302 4.2877
N -0.0964 -4.0110 4.0388
N -0.8191 -3.6447 3.0508
N -0.2767 -2.4642 2.5987
C -0.7553 -1.7651 1.5483
C -1.1463 -1.1109 0.6148
C -1.6060 -0.3453 -0.5006
C -2.9224 -0.5017 -0.9369
C -3.3704 0.2218 -2.0321
C -2.5053 1.0926 -2.6786
C -1.1872 1.2632 -2.2492
C -0.7238 0.5423 -1.1456
C 0.6970 0.6690 -0.6518
C 1.4159 1.8874 -1.2145
C 1.1854 1.9866 -2.7149
C -0.2916 2.2316 -2.9855
H 2.5514 -1.4557 4.9502
H 2.9935 0.0013 3.9710
H -3.5750 -1.1895 -0.4192
H -4.3859 0.1025 -2.3809
H -2.8507 1.6520 -3.5389
H 0.7004 0.6897 0.4392
H 1.2415 -0.2377 -0.9348
H 2.4791 1.8242 -0.9832
H 1.0353 2.7935 -0.7351
H 1.4994 1.0539 -3.1912
H 1.7818 2.7885 -3.1503
H -0.5458 3.2494 -2.6740
H -0.5066 2.1729 -4.0534

BrCS[C@@H]1CCCCC[C@@H]1O[C@@H]1CCC[C@@H]2CCO[C@H]2O1, C16H27BrO3S:

Rotational constants (GHz): 0.296, 0.186, 0.152

48
BrCS[C@@H]1CCCCC[C@@H]1O[C@@H]1CCC[C@@H]2CCO[C@H]2O1
Br 0.7508 2.0538 2.7901
C 1.1931 2.7858 1.0169
S 2.5654 1.9978 0.2129
C 1.8510 0.3656 -0.1492
C 2.9709 -0.6515 -0.3703
C 3.9139 -0.3980 -1.5405
C 3.2455 -0.2693 -2.9090
C 2.5232 1.0645 -3.1059
C 1.1141 1.1795 -2.5118
C 0.8121 0.3495 -1.2718
O -0.4411 0.8151 -0.7468
C -1.4935 -0.1075 -0.8878
C -2.7817 0.6209 -0.5144
C -2.8179 1.2224 0.8947
C -3.2083 0.2407 2.0088
C -2.6500 -1.1593 1.7910
C -2.5197 -2.0615 3.0127
C -1.4826 -3.0545 2.5169
O -0.5574 -2.2612 1.7690
C -1.2275 -1.1573 1.2294
O -1.2356 -1.2982 -0.1837
H 0.2781 2.6959 0.4434
H 1.4593 3.8226 1.1888
H 1.3328 0.0707 0.7649
H 2.4850 -1.6221 -0.5039
H 3.5541 -0.7158 0.5494
H 4.6304 -1.2215 -1.5666
H 4.4977 0.5084 -1.3536
H 4.0227 -0.3506 -3.6708
H 2.5653 -1.1102 -3.0773
H 2.4496 1.2771 -4.1735
H 3.1534 1.8488 -2.6822
H 0.9150 2.2229 -2.2627
H 0.3718 0.8926 -3.2608
H 0.6914 -0.7027 -1.5439
H -1.5539 -0.4388 -1.9287
H -3.6165 -0.0656 -0.6694
H -2.8875 1.4222 -1.2468
H -1.8389 1.6496 1.1134
H -3.5194 2.0570 0.9014
H -2.8485 0.6330 2.9628
H -4.2958 0.1786 2.0852
H -3.2570 -1.6809 1.0464
H -2.1259 -1.5003 3.8620
H -3.4576 -2.5312 3.3051
H -0.9228 -3.5515 3.3047
H -1.9373 -3.8099 1.8697
H -0.6703 -0.2554 1.4916

BrCc1ccccn1, C6H6BrN:

Rotational constants (GHz): 4.018, 0.691, 0.644

14
BrCc1ccccn1
Br -0.4246 -0.1686 3.3198
C -0.1110 1.1132 1.8771
C 0.0470 0.4056 0.5722
C -1.0582 -0.1247 -0.0932
C -0.8603 -0.7789 -1.2978
C 0.4333 -0.8806 -1.7953
C 1.4682 -0.3156 -1.0632
N 1.2925 0.3183 0.0999
H 0.7974 1.6431 2.1347
H -0.9707 1.7741 1.8939
H -2.0442 -0.0325 0.3399
H -1.6955 -1.2017 -1.8376
H 0.6382 -1.3824 -2.7292
H 2.4878 -0.3692 -1.4214

Brc1[nH]ncc1/C=N\c1nnon1, C5H3BrN6O:

Rotational constants (GHz): 1.606, 0.286, 0.255

16
Brc1[nH]ncc1/C=N\c1nnon1
Br -2.9000 0.9297 2.3465
C -1.5818 -0.1287 1.5852
N -1.3120 -1.3554 2.0507
N -0.3235 -1.9651 1.3625
C 0.0354 -1.0887 0.4416
C -0.7245 0.1127 0.5215
C -0.7196 1.3422 -0.2462
N 0.0531 1.7068 -1.1980
C 1.0898 0.8834 -1.5924
N 2.3342 0.9113 -0.9820
N 3.0725 0.1218 -1.6197
O 2.3355 -0.4306 -2.6527
N 1.0697 0.0801 -2.6148
H -1.7550 -1.8266 2.8192
H 0.8154 -1.3510 -0.2506
H -1.4893 2.0579 0.0292